**Computed deprotonation enthalpies (gas phase, 298.15 K, machine-learned potential, ±0.5 kcal/mol)**

**CCCN(C)C(=O)CC(F)(F)F**

{"ion_formed": "CCCN(C)C(=O)[CH-]C(F)(F)F", "atom": "C", "deprotonation_enthalpy_kcal_per_mol": 355.9}

**CC(=O)NCc1ccc(C(F)(F)F)cc1**

{"ion_formed": "CC(=O)[N-]Cc1ccc(C(F)(F)F)cc1", "atom": "N", "deprotonation_enthalpy_kcal_per_mol": 349.7}
{"ion_formed": "[CH2-]C(=O)NCc1ccc(C(F)(F)F)cc1", "atom": "C", "deprotonation_enthalpy_kcal_per_mol": 367.4}

**O=C(O)c1nc(F)cs1**

{"ion_formed": "O=C([O-])c1nc(F)cs1", "atom": "O", "deprotonation_enthalpy_kcal_per_mol": 330.2}

**N#Cc1cccc(OCC=O)c1**

{"ion_formed": "N#Cc1cccc(O[CH-]C=O)c1", "atom": "C", "deprotonation_enthalpy_kcal_per_mol": 344.9}